Proton affinities of N#CCCCB(O)O, computed (isolated molecules, 298.15 K, ±0.02 eV):

| ion formed | atom | proton affinity (eV) |
| --- | --- | --- |
| [NH+]#CCCCB(O)O | N | 8.486 |
| N#CCCCB(O)[OH2+] | O | 8.395 |